Conformers of CC(=O)C/C=C\[C@@H]1C[C@@H]1CO, computed (gas phase, atoms numbered as in the SMILES, hydrogens last, ±0.4 kJ/mol)

conformer: shape | ΔE (kJ/mol)
1: C1-C2-C4-C5 -162°; C2-C4-C5-C6 -84°; C5-C6-C7-C8 -170°; C8-C9-C10-O11 -155°; C9-C10-O11-H25 51°; hydrogen bond O11-H···O3 2.00 Å | 0.00
2: C1-C2-C4-C5 -164°; C2-C4-C5-C6 -107°; C5-C6-C7-C8 150°; C8-C9-C10-O11 -36°; C9-C10-O11-H25 -94°; hydrogen bond O11-H···O3 2.13 Å | 10.08
3: C1-C2-C4-C5 69°; C2-C4-C5-C6 32°; C5-C6-C7-C8 146°; C8-C9-C10-O11 -160°; C9-C10-O11-H25 1°; hydrogen bond O11-H···O3 1.96 Å | 11.63
4: C1-C2-C4-C5 -77°; C2-C4-C5-C6 101°; C5-C6-C7-C8 -147°; C8-C9-C10-O11 86°; C9-C10-O11-H25 -55° | 14.88
5: C1-C2-C4-C5 172°; C2-C4-C5-C6 106°; C5-C6-C7-C8 -40°; C8-C9-C10-O11 -3°; C9-C10-O11-H25 -71°; hydrogen bond O11-H···O3 2.19 Å | 15.66